Electron affinities of radicals (computed, isolated molecules, 298.15 K, machine-learned potential, ±3 kJ/mol)

| radical | anion | electron affinity (kJ/mol) |
| --- | --- | --- |
| Cc1ccc(C2=CC(C(C)C)=N[N]2)cc1 | Cc1ccc(-c2cc(C(C)C)n[n-]2)cc1 | 268 |